**Computed vibrations (isolated molecules, harmonic)**

C=C[C@H](N/C=C\C(=O)O)c1ccc(C)cc1, C13H15NO2:

Vibrational wavenumbers, cm⁻¹: 21, 22, 36, 38, 68, 82, 108, 136, 175, 186, 266, 318, 327, 351, 362, 395, 411, 441, 475, 544, 563, 585, 601, 648, 654, 719, 730, 746, 772, 790, 805, 824, 854, 860, 937, 958, 960, 984, 988, 1004, 1009, 1021, 1039, 1065, 1083, 1116, 1135, 1171, 1181, 1204, 1231, 1245, 1291, 1306, 1324, 1336, 1339, 1347, 1368, 1418, 1419, 1443, 1452, 1497, 1502, 1527, 1555, 1624, 1665, 1674, 1693, 1739, 3008, 3040, 3106, 3128, 3149, 3162, 3162, 3168, 3170, 3181, 3187, 3245, 3246, 3516, 3784
Zero-point energy: 6.944 eV
Entropy at 298.15 K (vibrations below 60 cm^-1 counted as 60): 535.9 J/(mol K)
Rotational constants (GHz): 0.812, 0.286, 0.241

C=C[C@H](N/C=C/C(=O)O)c1ccc(Cl)cc1, C12H12ClNO2:

Vibrational wavenumbers, cm⁻¹: 21, 34, 44, 62, 94, 104, 156, 164, 190, 207, 227, 271, 320, 346, 374, 415, 427, 445, 475, 537, 554, 585, 593, 640, 657, 700, 734, 746, 756, 821, 844, 849, 887, 936, 953, 968, 988, 994, 1006, 1017, 1029, 1036, 1120, 1122, 1130, 1145, 1197, 1221, 1250, 1288, 1294, 1316, 1320, 1332, 1354, 1367, 1428, 1439, 1445, 1525, 1531, 1621, 1646, 1680, 1697, 1779, 2994, 3152, 3163, 3181, 3188, 3189, 3213, 3214, 3228, 3249, 3659, 3782
Zero-point energy: 5.930 eV
Entropy at 298.15 K (vibrations below 60 cm^-1 counted as 60): 528.7 J/(mol K)
Rotational constants (GHz): 1.332, 0.162, 0.153

C=C[C@H](N/C=C\C(=O)OC)C(=O)O, C8H11NO4:

Vibrational wavenumbers, cm⁻¹: 24, 53, 62, 85, 90, 106, 151, 170, 185, 213, 278, 316, 336, 391, 405, 477, 553, 578, 598, 634, 676, 699, 738, 742, 795, 807, 907, 945, 957, 986, 993, 1022, 1054, 1059, 1143, 1160, 1185, 1220, 1233, 1267, 1288, 1324, 1335, 1340, 1402, 1422, 1462, 1474, 1496, 1509, 1527, 1679, 1695, 1723, 1834, 2991, 3063, 3142, 3159, 3175, 3191, 3200, 3246, 3250, 3514, 3774
Zero-point energy: 5.177 eV
Entropy at 298.15 K (vibrations below 60 cm^-1 counted as 60): 494.9 J/(mol K)
Rotational constants (GHz): 1.746, 0.366, 0.317

C=C[C@H](N/C=C/C(=O)OC)C(F)F, C8H11F2NO2:

Vibrational wavenumbers, cm⁻¹: 35, 53, 62, 92, 95, 108, 155, 180, 193, 218, 235, 253, 324, 355, 412, 456, 487, 500, 574, 591, 633, 745, 762, 774, 826, 895, 954, 971, 1001, 1010, 1017, 1044, 1065, 1121, 1151, 1178, 1186, 1205, 1224, 1261, 1315, 1331, 1338, 1343, 1390, 1403, 1420, 1453, 1480, 1496, 1509, 1548, 1687, 1701, 1766, 3046, 3063, 3113, 3143, 3158, 3174, 3183, 3190, 3222, 3251, 3634
Zero-point energy: 5.130 eV
Entropy at 298.15 K (vibrations below 60 cm^-1 counted as 60): 498.7 J/(mol K)
Rotational constants (GHz): 1.830, 0.294, 0.290

C=C[C@H](N/C=C\C(=O)OC)NC(C)=O, C9H14N2O3:

Vibrational wavenumbers, cm⁻¹: 15, 33, 44, 52, 66, 78, 89, 121, 149, 165, 182, 232, 264, 314, 343, 384, 390, 411, 428, 468, 540, 599, 617, 631, 653, 714, 740, 786, 806, 933, 951, 960, 982, 999, 1004, 1004, 1055, 1059, 1108, 1119, 1178, 1185, 1193, 1220, 1260, 1267, 1299, 1320, 1342, 1371, 1406, 1417, 1467, 1478, 1478, 1493, 1496, 1509, 1524, 1529, 1678, 1700, 1725, 1743, 3057, 3062, 3091, 3136, 3142, 3143, 3156, 3157, 3176, 3176, 3246, 3248, 3528, 3640
Zero-point energy: 6.244 eV
Entropy at 298.15 K (vibrations below 60 cm^-1 counted as 60): 543.1 J/(mol K)
Rotational constants (GHz): 1.397, 0.271, 0.248

C=C[C@H](N/C=C/C(=O)OC)c1ccc(F)cc1, C13H14FNO2:

Vibrational wavenumbers, cm⁻¹: 22, 35, 42, 56, 92, 104, 110, 156, 160, 198, 206, 216, 233, 308, 328, 340, 404, 419, 421, 433, 471, 499, 540, 590, 606, 644, 678, 738, 743, 762, 826, 835, 837, 856, 873, 899, 938, 952, 962, 983, 994, 1015, 1023, 1035, 1098, 1112, 1136, 1177, 1186, 1218, 1221, 1247, 1268, 1285, 1292, 1318, 1321, 1338, 1342, 1358, 1372, 1443, 1450, 1479, 1495, 1511, 1520, 1552, 1643, 1658, 1684, 1696, 1766, 2990, 3061, 3141, 3151, 3162, 3169, 3183, 3189, 3203, 3216, 3217, 3222, 3249, 3651
Zero-point energy: 6.731 eV
Entropy at 298.15 K (vibrations below 60 cm^-1 counted as 60): 550.1 J/(mol K)
Rotational constants (GHz): 1.203, 0.166, 0.156